# Computed heats of reaction (isolated molecules, 298.15 K, ±3 kJ/mol)

| reaction | reaction enthalpy (kJ/mol) | Gibbs energy of reaction (kJ/mol) | log10 K |
| --- | --- | --- | --- |
| CC(C)c1cccc(OCCl)c1 + ClCl (chlorine) = CC(C)c1ccc(Cl)c(OCCl)c1 + Cl (hydrogen chloride) | -114 | -112 | 19.6 |
| CC(C)c1cccc(OCCl)c1 + ClCl (chlorine) = CC(C)(Cl)c1cccc(OCCl)c1 + Cl (hydrogen chloride) | -131 | -125 | 22.0 |
| CSCOC(=O)NCBr + Cl (hydrogen chloride) = CSCOC(=O)NCCl + Br (hydrogen bromide) | 12 | 11 | -1.9 |
| CSCOC(=O)NCBr + O (water) = CSCO + O=C(O)NCBr | 8 | 1 | -0.1 |
| CC(=O)CC=CCCl + CO (methanol) = COC(C)(O)CC=CCCl | -45 | 14 | -2.5 |
| CC(=O)CC=CCCl + C (methane) = CC(C)=O (acetone) + CC=CCCl | 7 | -2 | 0.3 |
| COP(=O)(CCCc1ccccc1)OC + C (methane) = CCCc1ccccc1 + COP(C)(=O)OC | 13 | -3 | 0.5 |
| COP(=O)(CCCc1ccccc1)OC + ClCl (chlorine) = COP(=O)(CC(Cl)Cc1ccccc1)OC + Cl (hydrogen chloride) | -124 | -120 | 21.0 |
| COCc1ncccc1CO + ClCl (chlorine) = COCc1nccc(Cl)c1CO + Cl (hydrogen chloride) | -117 | -115 | 20.2 |
| COCc1ncccc1CO + O[N+](=O)[O-] (nitric acid) = COCc1nccc([N+](=O)[O-])c1CO + O (water) | -102 | -96 | 16.9 |
| O=[N+]([O-])c1ccc(-c2ccc([SiH3])cc2)cc1 + ClCl (chlorine) = O=[N+]([O-])c1ccc(-c2ccc([SiH3])c(Cl)c2)cc1 + Cl (hydrogen chloride) | -127 | -122 | 21.4 |
| O=[N+]([O-])c1ccc(-c2ccc([SiH3])cc2)cc1 + O[N+](=O)[O-] (nitric acid) = O=[N+]([O-])c1ccc(-c2ccc([SiH3])cc2[N+](=O)[O-])cc1 + O (water) | -105 | -99 | 17.3 |
| CC(C)(CC=O)c1ccccc1 + NO (hydroxylamine) = CC(C)(CC=NO)c1ccccc1 + O (water) | -59 | -51 | 9.0 |
| CC(C)(CC=O)c1ccccc1 + C (methane) = CC(C)CC=O + Cc1ccccc1 (toluene) | 10 | -4 | 0.8 |
| O=Cc1ncc(S)cn1 + NO (hydroxylamine) = ON=Cc1ncc(S)cn1 + O (water) | -65 | -56 | 9.8 |
| O=Cc1ncc(S)cn1 + O[N+](=O)[O-] (nitric acid) = O=Cc1ncc(S)c([N+](=O)[O-])n1 + O (water) | -100 | -93 | 16.2 |
| CC(C)COc1cccc(C(N)=O)c1 + C (methane) = CCC (propane) + CCOc1cccc(C(N)=O)c1 | 19 | 11 | -1.9 |
| CC(C)COc1cccc(C(N)=O)c1 + ClCl (chlorine) = CC(C)COc1cccc(C(N)=O)c1Cl + Cl (hydrogen chloride) | -103 | -99 | 17.4 |
| COC(O)CC(F)F + C (methane) = CC(F)F + COC(C)O | 7 | -3 | 0.6 |
| COC(O)CC(F)F = COC=CC(F)F + O (water) | 66 | 18 | -3.2 |
| OC1CNCCO1 + ClCl (chlorine) = OC1CNCC(Cl)O1 + Cl (hydrogen chloride) | -134 | -133 | 23.3 |
| OC1CNCCO1 + ClCl (chlorine) = OC1OCCNC1Cl + Cl (hydrogen chloride) | -126 | -124 | 21.8 |
| CC(=O)ONCF + ClCl (chlorine) = O=C(CCl)ONCF + Cl (hydrogen chloride) | -92 | -88 | 15.4 |
| CC(=O)ONCF + ClCl (chlorine) = CC(=O)ONC(F)Cl + Cl (hydrogen chloride) | -118 | -115 | 20.2 |